Reaction energies (calculated, gas phase, 298.15 K, ±3 kJ/mol)

reaction: heat of reaction (kJ/mol)
- Nc1cscc1-c1ccccc1 + O[N+](=O)[O-] = Nc1cscc1-c1ccc([N+](=O)[O-])cc1 + O: -128.5
- Nc1cscc1-c1ccccc1 + ClCl = Nc1cscc1-c1cccc(Cl)c1 + Cl: -123.3
- Nc1cscc1-c1ccccc1 + O[N+](=O)[O-] = Nc1cscc1-c1cccc([N+](=O)[O-])c1 + O: -127.4
- Nc1cscc1-c1ccccc1 + ClCl = Nc1c(-c2ccccc2)csc1Cl + Cl: -113.2
- Nc1cscc1C1CC1 + [H][H] = CC(C)c1cscc1N: -151.2
- Nc1cscc1C1CC1 + ClCl = Nc1csc(Cl)c1C1CC1 + Cl: -106.4
- Nc1cscc1C1CC1 + ClCl = Nc1cscc1C1CC1Cl + Cl: -118.4
- Nc1cscc1C1CC1 + ClCl = Nc1c(C2CC2)csc1Cl + Cl: -113.7
- Nc1cscc1CO + O[N+](=O)[O-] = Nc1c(CO)csc1[N+](=O)[O-] + O: -137.6
- Nc1cscc1CO + ClCl = Nc1csc(Cl)c1CO + Cl: -108.3
- Nc1cscc1CO + ClCl = Nc1c(CO)csc1Cl + Cl: -112.8
- Nc1cscc1CO + C = CO + Cc1cscc1N: 27.7
- Nc1cscc1Cc1ccccc1 + O[N+](=O)[O-] = Nc1csc([N+](=O)[O-])c1Cc1ccccc1 + O: -112.2
- Nc1cscc1Cc1ccccc1 + ClCl = Nc1cscc1C(Cl)c1ccccc1 + Cl: -118.1
- Nc1cscc1Cc1ccccc1 + ClCl = Nc1c(Cc2ccccc2)csc1Cl + Cl: -113.8
- Nc1cscc1Cc1ccccc1 + C = Cc1ccccc1 + Cc1cscc1N: 17.0
- Nc1cscc1F + O[N+](=O)[O-] = Nc1csc([N+](=O)[O-])c1F + O: -95.1
- Nc1cscc1F + O[N+](=O)[O-] = Nc1c(F)csc1[N+](=O)[O-] + O: -133.4
- Nc1cscc1F + ClCl = Nc1csc(Cl)c1F + Cl: -99.3
- Nc1cscc1F + ClCl = Nc1c(F)csc1Cl + Cl: -110.2
- Nc1cscc1N + ClCl = Nc1csc(Cl)c1N + Cl: -113.1
- Nc1cscc1N + O[N+](=O)[O-] = Nc1csc([N+](=O)[O-])c1N + O: -137.4